Heats of reaction (calculated, gas phase, 298.15 K, from a machine-learned potential, ±3 kJ/mol)

reaction                                                                       type                                                            heat of reaction (kJ/mol)
COCc1cnncc1[N+](=O)[O-] + water, O ⇌ COCc1ccnnc1 + nitric acid, O[N+](=O)[O-]  reverse of the nitration of the aromatic ring with nitric acid  105